# Deprotonation enthalpies (calculated, isolated molecules, 298.15 K, ±2 kJ/mol)

## NC1CC=CCC1

ion formed: atom, deprotonation enthalpy (kJ/mol)
- [NH-]C1CC=CCC1: N, 1647

## CON1CC1C#N

- CON1C[C-]1C#N: C, 1527

## CCN1CCC(C(C)=O)CC1=O

- [CH2-]C(=O)C1CCN(CC)C(=O)C1: C, 1500
- CCN1CC[C-](C(C)=O)CC1=O: C, 1503
- CCN1CCC(C(C)=O)[CH-]C1=O: C, 1534

## COC1CCN(NC(C)=O)CC1

- COC1CCN([N-]C(C)=O)CC1: N, 1480
- [CH2-]C(=O)NN1CCC(OC)CC1: C, 1557

## CC(=O)CC(=O)N(C)CC=O

- CC(=O)[CH-]C(=O)N(C)CC=O: C, 1428
- CC(=O)CC(=O)N(C)[CH-]C=O: C, 1463
- [CH2-]C(=O)CC(=O)N(C)CC=O: C, 1490

## C=C(C)CC(N)(C#N)N(C)C

- C=C(C)CC([NH-])(C#N)N(C)C: N, 1545

## FCc1cnn[nH]1

- FCc1cnn[n-]1: N, 1399

## CC#CCCOS(C)(=O)=O

- [CH2-]S(=O)(=O)OCCC#CC: C, 1510

## O=C(O)c1ccc(Cc2ccccc2)cc1

- O=C([O-])c1ccc(Cc2ccccc2)cc1: O, 1420